Conformers of C[C@H]1C[C@@H](F)OC1=O (calculated, isolated molecules, atoms numbered as in the SMILES, hydrogens last, ±0.004 eV)

conformer	shape	relative energy (eV)
1	differs in other angles	0.000
2	differs in other angles	0.065